## Acidities, calculated (isolated molecules, 298.15 K, machine-learned potential, ±3 kJ/mol)

### COc1ccc2c(C(F)(F)F)c[nH]c2c1

ion formed                    atom  deprotonation enthalpy (kJ/mol)
COc1ccc2c(C(F)(F)F)c[n-]c2c1  N     1413

### O=C(OC[N+](=O)[O-])c1cccc([N+](=O)[O-])c1

ion formed                                     atom  deprotonation enthalpy (kJ/mol)
O=C(O[CH-][N+](=O)[O-])c1cccc([N+](=O)[O-])c1  C     1440